Bonds broken and formed (computed, gas phase, 298.15 K, bond dissociation enthalpies in kcal/mol, machine-learned potential, ±0.5 kcal/mol):

CN(C)C(=S)Cc1cccs1 + Cl → Clc1cccs1 + CC(=S)N(C)C; broken C-C in CN(C)C(=S)Cc1cccs1 99.2, Cl-H in Cl 103.0; formed C-Cl in Clc1cccs1 97.8, C-H in CC(=S)N(C)C 93.0; ΔH 202.2 - 190.8 = 11.4 kcal/mol